Bond strengths, calculated (gas phase, 298.15 K, machine-learned potential, ±0.02 eV):

**Nc1cn[nH]n1**

| bond | radicals formed | bond dissociation enthalpy (eV) |
| --- | --- | --- |
| C-N | [NH2] + [c]1cn[nH]n1 | 4.801 |
| N-H | [NH]c1cn[nH]n1 + [H] | 3.971 |
| C-H | Nc1[c]n[nH]n1 + [H] | 5.203 |
| N-H | NC1=N[N]N=C1 + [H] | 4.116 |

**Nc1cnc(C(F)F)[nH]1**

| bond | radicals formed | bond dissociation enthalpy (eV) |
| --- | --- | --- |
| C-N | [NH2] + FC(F)c1nc[c][nH]1 | 4.746 |
| C-C | Nc1cn[c][nH]1 + F[CH]F | 4.780 |
| C-F | Nc1cnc([CH]F)[nH]1 + [F] | 4.671 |
| N-H | [NH]c1cnc(C(F)F)[nH]1 + [H] | 3.552 |
| C-H | Nc1[c]nc(C(F)F)[nH]1 + [H] | 5.123 |
| C-H | Nc1cnc([C](F)F)[nH]1 + [H] | 4.220 |
| N-H | NC1=CN=C(C(F)F)[N]1 + [H] | 3.553 |

**Nc1cnc(C(O)c2ccccc2)cc1F**

| bond | radicals formed | bond dissociation enthalpy (eV) |
| --- | --- | --- |
| C-N | [NH2] + OC(c1ccccc1)c1cc(F)[c]cn1 | 4.639 |
| C-C | Nc1cn[c]cc1F + O[CH]c1ccccc1 | 3.782 |
| C-O | Nc1cnc([CH]c2ccccc2)cc1F + [OH] | 3.391 |
| C-C | Nc1cnc([CH]O)cc1F + [c]1ccccc1 | 3.653 |
| C-F | Nc1[c]cc(C(O)c2ccccc2)nc1 + [F] | 5.480 |
| N-H | [NH]c1cnc(C(O)c2ccccc2)cc1F + [H] | 3.964 |
| C-H | Nc1[c]nc(C(O)c2ccccc2)cc1F + [H] | 4.689 |
| C-H | Nc1cnc([C](O)c2ccccc2)cc1F + [H] | 3.260 |
| O-H | Nc1cnc(C([O])c2ccccc2)cc1F + [H] | 4.710 |
| C-H | Nc1cnc(C(O)c2[c]cccc2)cc1F + [H] | 4.874 |
| C-H | Nc1cnc(C(O)c2c[c]ccc2)cc1F + [H] | 4.879 |
| C-H | Nc1cnc(C(O)c2cc[c]cc2)cc1F + [H] | 4.893 |
| C-H | Nc1cnc(C(O)c2ccccc2)[c]c1F + [H] | 5.015 |

**Nc1cnc(CO)nn1**

| bond | radicals formed | bond dissociation enthalpy (eV) |
| --- | --- | --- |
| C-N | [NH2] + OCc1nc[c]nn1 | 4.640 |
| C-C | Nc1cn[c]nn1 + [CH2]O | 4.422 |
| C-O | [CH2]c1ncc(N)nn1 + [OH] | 3.660 |
| N-H | [NH]c1cnc(CO)nn1 + [H] | 4.193 |
| C-H | Nc1[c]nc(CO)nn1 + [H] | 4.488 |
| C-H | Nc1cnc([CH]O)nn1 + [H] | 3.487 |
| O-H | Nc1cnc(C[O])nn1 + [H] | 4.696 |

**Nc1cncc(C(=O)OC2CCCCNC2)c1**

| bond | radicals formed | bond dissociation enthalpy (eV) |
| --- | --- | --- |
| C-N | [NH2] + O=C(OC1CCCCNC1)c1c[c]cnc1 | 4.541 |
| C-C | Nc1c[c]cnc1 + O=[C]OC1CCCCNC1 | 4.643 |
| C-O | Nc1cncc([C]=O)c1 + [O]C1CCCCNC1 | 4.405 |
| C-O | Nc1cncc(C([O])=O)c1 + [CH]1CCCCNC1 | 3.929 |
| N-H | [NH]c1cncc(C(=O)OC2CCCCNC2)c1 + [H] | 4.008 |
| C-H | Nc1[c]ncc(C(=O)OC2CCCCNC2)c1 + [H] | 4.617 |
| C-H | Nc1cn[c]c(C(=O)OC2CCCCNC2)c1 + [H] | 4.732 |
| C-H | Nc1cncc(C(=O)O[C]2CCCCNC2)c1 + [H] | 4.211 |
| C-H | Nc1cncc(C(=O)OC2[CH]CCCNC2)c1 + [H] | 4.257 |
| C-H | Nc1cncc(C(=O)OC2C[CH]CCNC2)c1 + [H] | 4.226 |
| C-H | Nc1cncc(C(=O)OC2CC[CH]CNC2)c1 + [H] | 4.217 |
| C-H | Nc1cncc(C(=O)OC2CCC[CH]NC2)c1 + [H] | 3.958 |
| N-H | Nc1cncc(C(=O)OC2CCCC[N]C2)c1 + [H] | 4.154 |
| C-H | Nc1cncc(C(=O)OC2[CH]NCCCC2)c1 + [H] | 4.011 |
| C-H | Nc1[c]c(C(=O)OC2CCCCNC2)cnc1 + [H] | 4.983 |

**Nc1cncc(Cl)c1S(N)(=O)=O**

| bond | radicals formed | bond dissociation enthalpy (eV) |
| --- | --- | --- |
| C-N | [NH2] + NS(=O)(=O)c1[c]cncc1Cl | 4.682 |
| C-Cl | Nc1cnc[c]c1S(N)(=O)=O + [Cl] | 4.053 |
| C-S | Nc1[c]c(Cl)cnc1 + N[S](=O)=O | 3.632 |
| N-S | Nc1cncc(Cl)c1[S](=O)=O + [NH2] | 3.371 |
| N-H | [NH]c1cncc(Cl)c1S(N)(=O)=O + [H] | 4.168 |
| C-H | Nc1[c]ncc(Cl)c1S(N)(=O)=O + [H] | 4.632 |
| C-H | Nc1cn[c]c(Cl)c1S(N)(=O)=O + [H] | 4.792 |
| N-H | [NH]S(=O)(=O)c1c(N)cncc1Cl + [H] | 4.733 |